**Bond lengths and angles of CO[C@H]1CC[C@H](Br)C1 (calculated, gas phase, atoms numbered as in the SMILES, hydrogens last)**

bond,length (Å)
C1-O2,1.409
O2-C3,1.418
C3-C4,1.545
C4-C5,1.530
C5-C6,1.519
C6-Br7,1.967
C6-C8,1.518
C8-C3,1.535
C1-H9,1.093
C1-H10,1.086
C1-H11,1.094
C3-H12,1.094
C4-H13,1.088
C4-H14,1.089
C5-H15,1.093
C5-H16,1.087
C6-H17,1.084
C8-H18,1.092
C8-H19,1.086

angle,value (degrees)
C1-O2-C3,112.4
O2-C3-C4,113.2
O2-C3-C8,107.2
C4-C3-C8,105.8
C3-C4-C5,105.2
C4-C5-C6,103.5
C5-C6-Br7,109.9
C5-C6-C8,103.5
Br7-C6-C8,110.1
C6-C8-C3,105.9